## Computed bond strengths of NCCOC(F)(F)F (isolated molecules, 298.15 K, from a machine-learned potential, ±1.9 kJ/mol)

{"bond": "C-C", "radicals_formed": "[CH2]N + [CH2]OC(F)(F)F", "bond_dissociation_enthalpy_kj_per_mol": 354.2}
{"bond": "C-N", "radicals_formed": "amino radical ([NH2]) + [CH2]COC(F)(F)F", "bond_dissociation_enthalpy_kj_per_mol": 365.9}
{"bond": "C-H", "radicals_formed": "N[CH]COC(F)(F)F + hydrogen atom ([H])", "bond_dissociation_enthalpy_kj_per_mol": 383.8}
{"bond": "C-H", "radicals_formed": "NC[CH]OC(F)(F)F + hydrogen atom ([H])", "bond_dissociation_enthalpy_kj_per_mol": 416.2}
{"bond": "C-O", "radicals_formed": "[CH2]CN + [O]C(F)(F)F", "bond_dissociation_enthalpy_kj_per_mol": 419.9}
{"bond": "N-H", "radicals_formed": "[NH]CCOC(F)(F)F + hydrogen atom ([H])", "bond_dissociation_enthalpy_kj_per_mol": 422.9}
{"bond": "C-O", "radicals_formed": "NCC[O] + F[C](F)F", "bond_dissociation_enthalpy_kj_per_mol": 440.6}
{"bond": "C-F", "radicals_formed": "NCCO[C](F)F + fluorine atom ([F])", "bond_dissociation_enthalpy_kj_per_mol": 537.1}